Distorted molecules, calculated positions (Å) and forces (eV/Å, ±0.009). Atoms in the order of the SMILES, hydrogens last

# CC(=O)OOCc1ccco1

Energy above the relaxed shape: 3.828 eV

atom x y z Fx Fy Fz
C1 2.742 -0.022 -0.444 7.067 0.491 4.532
C2 1.549 -0.097 -1.090 -6.891 -2.563 -2.636
O3 0.836 0.609 -1.763 1.918 -0.980 1.428
O4 1.084 -1.545 -0.752 0.045 2.126 0.127
O5 -0.281 -1.743 -1.158 2.358 -0.867 -3.586
C6 -1.204 -1.663 -0.155 0.053 -4.213 -1.027
C7 -1.325 -0.338 0.161 4.996 0.455 11.073
C8 -0.711 0.248 1.391 -5.234 4.403 -7.458
C9 -1.199 1.808 1.141 2.118 -6.419 1.690
C10 -1.941 1.717 0.081 -2.028 0.824 -2.964
O11 -2.036 0.405 -0.486 -3.363 6.415 -3.098
H12 2.614 0.276 0.725 0.006 -0.887 -2.766
H13 3.396 0.760 -0.842 -0.419 0.192 -0.038
H14 3.488 -0.955 -0.472 -2.346 1.595 0.071
H15 -0.974 -2.438 0.565 -0.030 0.508 0.970
H16 -2.035 -2.050 -0.722 -0.865 -0.004 0.013
H17 -0.152 -0.076 2.148 2.109 -1.593 2.566
H18 -1.061 2.554 1.832 0.334 1.763 0.981
H19 -2.447 2.551 -0.442 0.171 -1.248 0.121

# CCCOC(=S)CCCl

Energy above the relaxed shape: 3.917 eV

atom x y z Fx Fy Fz
C1 0.111 -1.713 2.061 0.492 1.461 -6.966
C2 1.485 -1.170 1.593 -0.997 -3.292 -2.559
C3 1.458 -0.807 0.102 2.979 2.966 1.746
O4 0.566 0.298 0.068 -1.340 1.438 -3.521
C5 0.165 0.797 -1.276 1.661 0.422 3.478
S6 0.753 0.218 -2.661 -0.325 -0.070 0.103
C7 -0.637 2.075 -1.037 -1.437 -6.599 -12.732
C8 -2.259 1.544 -1.516 4.355 -3.925 -1.908
Cl9 -2.803 0.010 -0.669 0.131 1.440 -0.041
H10 -0.500 -0.789 1.936 -0.544 -1.380 -0.245
H11 -0.132 -2.666 1.409 -0.055 2.176 1.384
H12 0.157 -1.904 3.003 0.112 -1.641 5.886
H13 1.771 -0.322 2.054 0.726 2.839 1.965
H14 2.258 -1.901 1.751 0.437 -0.420 0.046
H15 2.521 -0.461 -0.285 -1.878 -0.467 0.866
H16 1.182 -1.516 -0.562 -1.220 -2.574 -1.808
H17 -0.834 2.194 -0.182 -1.627 3.041 12.074
H18 -0.555 2.718 -1.866 0.777 1.511 -0.020
H19 -2.904 2.325 -1.539 -2.171 2.065 0.684
H20 -2.136 1.127 -2.584 -0.077 1.010 1.568